# Electron affinities of radicals, computed (gas phase, 298.15 K, machine-learned potential, ±2 kJ/mol)

radical,anion,electron affinity (kJ/mol)
[C]#Cc1ccc2ccc(C)cc2n1,[C-]#Cc1ccc2ccc(C)cc2n1,333